**Geometry and vibrations (calculated, gas phase, Å, at the energy minimum)**

CCO[C@]1(S)CN[C@](Cl)(C(F)F)[C@](NN)([N+](=O)[O-])C1, C8H15ClF2N4O3S:

34
CCO[C@]1(S)CN[C@](Cl)(C(F)F)[C@](NN)([N+](=O)[O-])C1 C8H15ClF2N4O3S
C 2.349 0.609 2.867
C 2.464 0.558 1.364
O 1.266 1.134 0.838
C 1.021 1.007 -0.536
S 2.443 1.503 -1.585
C -0.151 1.927 -0.836
N -1.352 1.422 -0.188
C -1.775 0.144 -0.557
Cl -2.167 0.012 -2.395
C -3.127 -0.103 0.134
F -4.011 0.822 -0.308
F -3.628 -1.323 -0.175
C -0.644 -0.918 -0.366
N -0.994 -2.236 -0.818
N -0.353 -2.673 -2.001
N -0.366 -1.134 1.163
O -1.164 -0.718 1.985
O 0.623 -1.786 1.424
C 0.662 -0.416 -0.976
H 1.500 0.020 3.206
H 3.254 0.207 3.319
H 2.221 1.637 3.202
H 3.321 1.133 1.011
H 2.577 -0.470 1.018
H 2.538 2.738 -1.076
H 0.061 2.914 -0.431
H -0.279 1.996 -1.919
H -2.110 2.088 -0.217
H -3.040 -0.017 1.209
H -1.994 -2.351 -0.855
H -0.944 -2.505 -2.807
H -0.190 -3.665 -1.908
H 0.543 -0.428 -2.056
H 1.445 -1.127 -0.731

Frequencies (harmonic, cm-1): 51, 61, 76, 88, 99, 123, 135, 145, 163, 188, 197, 212, 225, 230, 235, 257, 265, 273, 292, 299, 336, 351, 360, 370, 389, 408, 438, 465, 502, 532, 536, 574, 605, 628, 675, 707, 712, 760, 818, 826, 854, 874, 888, 910, 944, 953, 978, 1000, 1051, 1073, 1100, 1102, 1138, 1149, 1162, 1184, 1193, 1199, 1242, 1255, 1268, 1309, 1313, 1324, 1331, 1361, 1381, 1390, 1402, 1406, 1414, 1432, 1463, 1494, 1494, 1505, 1528, 1530, 1561, 1621, 1678, 2694, 3038, 3046, 3050, 3091, 3112, 3123, 3129, 3142, 3163, 3207, 3477, 3565, 3585, 3594
Zero-point energy: 682.4 kJ/mol
Entropy at 298.15 K (vibrations below 60 cm^-1 counted as 60): 597.2 J/(mol K)
Rotational constants (GHz): 0.465, 0.270, 0.243

CCO[C@]1(S)CN[C@](Cl)(C(F)F)[C@@](NN)([N+](=O)[O-])C1, C8H15ClF2N4O3S:

34
CCO[C@]1(S)CN[C@](Cl)(C(F)F)[C@@](NN)([N+](=O)[O-])C1 C8H15ClF2N4O3S
C 3.555 0.485 -1.014
C 2.680 0.474 0.216
O 1.359 0.796 -0.200
C 0.426 1.118 0.812
S 0.828 2.706 1.635
C 0.278 0.019 1.858
N -0.247 -1.187 1.229
C -1.559 -1.058 0.684
Cl -2.784 -0.515 1.916
C -1.999 -2.455 0.192
F -1.631 -3.371 1.133
F -3.327 -2.548 0.059
C -1.456 0.002 -0.449
N -0.684 -0.592 -1.515
N -0.473 0.370 -2.547
N -2.849 0.275 -1.045
O -3.296 -0.562 -1.803
O -3.403 1.309 -0.719
C -0.916 1.322 0.109
H 3.192 -0.232 -1.749
H 4.576 0.216 -0.750
H 3.561 1.475 -1.465
H 3.028 1.214 0.940
H 2.693 -0.513 0.687
H 1.623 2.200 2.585
H 1.241 -0.224 2.304
H -0.382 0.388 2.647
H -0.214 -1.976 1.859
H -1.520 -2.703 -0.750
H 0.199 -0.870 -1.104
H -0.499 -0.125 -3.426
H 0.436 0.802 -2.430
H -1.630 1.732 0.816
H -0.805 2.027 -0.713

Frequencies (harmonic, cm-1): 43, 45, 62, 84, 100, 108, 131, 144, 147, 167, 171, 193, 213, 227, 252, 255, 274, 288, 299, 347, 349, 358, 374, 393, 399, 423, 446, 498, 525, 542, 560, 586, 613, 652, 721, 746, 762, 800, 830, 835, 860, 883, 913, 928, 951, 964, 980, 1034, 1047, 1059, 1111, 1125, 1136, 1148, 1156, 1176, 1188, 1194, 1226, 1252, 1262, 1304, 1316, 1319, 1332, 1347, 1372, 1381, 1394, 1405, 1410, 1432, 1476, 1495, 1503, 1505, 1510, 1515, 1526, 1629, 1663, 2697, 3018, 3046, 3048, 3064, 3098, 3114, 3127, 3137, 3157, 3162, 3482, 3518, 3560, 3599
Zero-point energy: 683.2 kJ/mol
Entropy at 298.15 K (vibrations below 60 cm^-1 counted as 60): 599.1 J/(mol K)
Rotational constants (GHz): 0.464, 0.247, 0.242

CCO[C@]1(S)CN[C@@](Cl)(C(F)F)[C@](NN)([N+](=O)[O-])C1, C8H15ClF2N4O3S:

34
CCO[C@]1(S)CN[C@@](Cl)(C(F)F)[C@](NN)([N+](=O)[O-])C1 C8H15ClF2N4O3S
C -1.047 -2.116 3.082
C -0.190 -2.060 1.842
O 0.367 -0.747 1.785
C 1.260 -0.447 0.748
S 2.796 -1.453 0.832
C 1.589 1.030 0.934
N 0.451 1.899 0.650
C -0.122 1.772 -0.677
Cl -1.561 2.824 -0.687
C 0.842 2.472 -1.664
F 0.294 2.702 -2.870
F 1.957 1.722 -1.880
C -0.427 0.298 -1.088
N -0.596 0.112 -2.484
N -1.795 0.672 -2.989
N -1.708 -0.211 -0.340
O -2.265 -1.163 -0.872
O -2.053 0.304 0.702
C 0.700 -0.662 -0.659
H -1.840 -1.374 3.023
H -1.500 -3.102 3.175
H -0.448 -1.922 3.969
H 0.618 -2.794 1.877
H -0.798 -2.259 0.957
H 3.097 -1.078 2.081
H 1.871 1.192 1.972
H 2.431 1.296 0.303
H -0.288 1.716 1.319
H 1.141 3.419 -1.218
H -0.509 -0.870 -2.710
H -1.598 1.062 -3.898
H -2.513 -0.039 -3.062
H 0.332 -1.681 -0.780
H 1.510 -0.516 -1.372

Frequencies (harmonic, cm-1): 43, 56, 91, 101, 106, 136, 141, 154, 169, 182, 198, 209, 214, 225, 231, 243, 268, 276, 284, 310, 317, 347, 359, 385, 399, 410, 471, 488, 501, 519, 538, 554, 588, 656, 713, 728, 769, 799, 829, 831, 854, 864, 884, 928, 942, 943, 981, 1002, 1071, 1082, 1104, 1111, 1128, 1143, 1160, 1161, 1182, 1192, 1220, 1242, 1282, 1302, 1315, 1329, 1336, 1362, 1374, 1387, 1389, 1404, 1410, 1432, 1484, 1493, 1495, 1509, 1510, 1540, 1540, 1609, 1669, 2698, 3032, 3051, 3066, 3077, 3086, 3120, 3126, 3132, 3139, 3156, 3494, 3520, 3534, 3608
Zero-point energy: 682.1 kJ/mol
Entropy at 298.15 K (vibrations below 60 cm^-1 counted as 60): 592.1 J/(mol K)
Rotational constants (GHz): 0.468, 0.290, 0.238

CCO[C@]1(S)CN[C@@](Cl)(C(F)F)[C@@](NN)([N+](=O)[O-])C1, C8H15ClF2N4O3S:

34
CCO[C@]1(S)CN[C@@](Cl)(C(F)F)[C@@](NN)([N+](=O)[O-])C1 C8H15ClF2N4O3S
C -2.299 3.205 0.872
C -1.013 2.559 1.325
O -1.091 1.182 0.991
C 0.076 0.425 1.191
S 0.564 0.304 2.960
C 1.246 0.947 0.334
N 2.078 -0.189 -0.008
C 1.561 -1.089 -0.943
Cl 1.863 -0.543 -2.704
C 2.364 -2.398 -0.877
F 3.681 -2.096 -0.950
F 2.161 -2.996 0.316
C 0.028 -1.255 -0.685
N -0.735 -0.385 -1.512
N -2.129 -0.618 -1.328
N -0.373 -2.727 -1.031
O -0.641 -3.498 -0.133
O -0.416 -2.987 -2.228
C -0.269 -1.018 0.788
H -3.149 2.723 1.350
H -2.410 3.118 -0.208
H -2.304 4.261 1.136
H -0.889 2.667 2.406
H -0.156 3.027 0.832
H 0.970 1.571 3.105
H 1.857 1.661 0.880
H 0.830 1.432 -0.554
H 3.056 0.008 -0.147
H 2.112 -3.089 -1.678
H -0.457 -0.487 -2.478
H -2.578 0.279 -1.219
H -2.508 -1.091 -2.138
H 0.298 -1.731 1.378
H -1.330 -1.176 0.958

Frequencies (harmonic, cm-1): 32, 44, 65, 72, 103, 106, 117, 133, 144, 153, 170, 199, 203, 239, 251, 257, 266, 279, 296, 310, 325, 343, 361, 369, 376, 401, 421, 462, 487, 532, 568, 582, 590, 640, 665, 740, 751, 798, 816, 829, 836, 842, 881, 909, 917, 942, 973, 1014, 1057, 1100, 1112, 1126, 1134, 1147, 1152, 1172, 1181, 1191, 1240, 1265, 1285, 1308, 1313, 1329, 1343, 1360, 1378, 1384, 1395, 1403, 1422, 1432, 1468, 1493, 1497, 1503, 1509, 1528, 1532, 1610, 1663, 2700, 3011, 3028, 3049, 3053, 3112, 3126, 3129, 3136, 3137, 3174, 3497, 3550, 3602, 3611
Zero-point energy: 680.4 kJ/mol
Entropy at 298.15 K (vibrations below 60 cm^-1 counted as 60): 607.9 J/(mol K)
Rotational constants (GHz): 0.452, 0.255, 0.232

CCO[C@]1(S)N[C@H](NC[C@H]2C[C@@H](C=O)CO2)[C@H](C(F)F)C[C@H]1OC, C15H26F2N2O4S:

50
CCO[C@]1(S)N[C@H](NC[C@H]2C[C@@H](C=O)CO2)[C@H](C(F)F)C[C@H]1OC C15H26F2N2O4S
C -1.077 -2.287 -3.965
C 0.148 -2.046 -3.117
O 0.271 -0.631 -2.956
C 1.128 -0.177 -1.954
S 2.815 -0.899 -2.039
N 0.576 -0.573 -0.666
C 1.117 0.087 0.518
N 0.322 -0.434 1.612
C 0.766 -0.129 2.961
C -0.286 -0.643 3.928
C -1.679 -0.020 3.724
C -2.503 -1.155 3.105
C -2.456 -1.141 1.590
O -2.896 -0.240 0.917
C -1.817 -2.376 3.690
O -0.434 -2.051 3.692
C 1.066 1.620 0.415
C -0.361 2.142 0.529
F -0.530 3.279 -0.206
F -0.612 2.495 1.824
C 1.761 2.023 -0.886
C 1.158 1.346 -2.108
O 1.874 1.689 -3.275
C 1.369 2.850 -3.904
H -1.195 -3.353 -4.152
H -0.983 -1.776 -4.921
H -1.971 -1.920 -3.464
H 1.047 -2.430 -3.600
H 0.055 -2.523 -2.140
H 3.214 -0.105 -3.039
H -0.428 -0.423 -0.707
H 2.176 -0.192 0.590
H 0.313 -1.443 1.514
H 0.852 0.950 3.089
H 1.738 -0.580 3.200
H 0.061 -0.492 4.953
H -1.652 0.858 3.086
H -2.109 0.259 4.685
H -3.555 -1.086 3.388
H -2.031 -2.042 1.110
H -2.172 -2.570 4.707
H -1.942 -3.282 3.097
H 1.618 2.060 1.248
H -1.135 1.436 0.234
H 1.721 3.103 -1.016
H 2.811 1.733 -0.827
H 0.106 1.636 -2.226
H 1.410 3.718 -3.243
H 0.337 2.697 -4.227
H 1.995 3.036 -4.772

Frequencies (harmonic, cm-1): 24, 31, 37, 48, 51, 59, 74, 81, 91, 110, 124, 128, 137, 157, 168, 179, 191, 200, 237, 251, 285, 289, 296, 308, 313, 331, 342, 347, 349, 377, 380, 407, 458, 465, 482, 532, 555, 563, 609, 627, 656, 662, 706, 724, 761, 793, 812, 822, 869, 872, 883, 887, 912, 931, 940, 945, 962, 970, 996, 1023, 1037, 1047, 1058, 1068, 1075, 1081, 1115, 1125, 1132, 1140, 1141, 1145, 1149, 1163, 1172, 1179, 1187, 1197, 1206, 1210, 1221, 1230, 1234, 1245, 1253, 1271, 1283, 1303, 1317, 1329, 1336, 1346, 1351, 1362, 1378, 1387, 1389, 1390, 1398, 1400, 1407, 1414, 1425, 1429, 1462, 1471, 1485, 1488, 1493, 1496, 1500, 1504, 1510, 1510, 1515, 1526, 1538, 1774, 2705, 2909, 2982, 2984, 3000, 3010, 3015, 3034, 3046, 3047, 3057, 3068, 3071, 3072, 3083, 3089, 3091, 3104, 3119, 3122, 3127, 3133, 3143, 3158, 3480, 3512
Zero-point energy: 1100.4 kJ/mol
Entropy at 298.15 K (vibrations below 60 cm^-1 counted as 60): 710.0 J/(mol K)
Rotational constants (GHz): 0.325, 0.150, 0.132